# Proton affinities of C#Cc1ccc(C(=O)OC)s1, calculated (isolated molecules, 298.15 K, machine-learned potential, ±2 kJ/mol)

ion formed               atom  proton affinity (kJ/mol)
C#Cc1ccc(C(=[OH+])OC)s1  O     846